Distorted molecules: calculated positions (Å), relaxed positions (Å), forces (eV/Å, ±0.009) and work on the way back, half of force times distance (eV); atoms in the order of the SMILES, hydrogens last

# CC(=O)O[C@@H]1[C@H]2[C@@H](OC(C)=O)[C@@H]12

C1: at (0.137, -4.158, -1.091); relaxed (0.137, -4.158, -1.091); force (0.014, -0.013, -0.065); work (0.000)
C2: at (0.464, -2.786, -0.588); relaxed (0.464, -2.786, -0.588); force (-0.243, -0.132, -0.116); work (0.000)
O3: at (1.552, -2.390, -0.269); relaxed (1.552, -2.390, -0.269); force (0.075, 0.001, 0.077); work (0.000)
O4: at (-0.653, -2.020, -0.535); relaxed (-0.653, -2.020, -0.535); force (0.943, 0.743, 1.206); work (0.000)
C5: at (-0.383, -0.710, 0.072); relaxed (-0.458, -0.713, -0.034); force (-6.409, 0.575, -8.812); work (0.707)
C6: at (-1.656, 0.142, -0.204); relaxed (-1.656, 0.142, -0.204); force (1.790, -0.488, 0.554); work (0.000)
C7: at (-0.990, 1.447, -0.259); relaxed (-0.990, 1.447, -0.259); force (-0.134, 0.283, -0.116); work (0.000)
O8: at (-0.331, 1.902, 0.921); relaxed (-0.331, 1.902, 0.921); force (-0.022, -0.009, -0.023); work (0.000)
C9: at (0.501, 2.949, 0.724); relaxed (0.501, 2.949, 0.724); force (0.017, 0.021, 0.006); work (0.000)
C10: at (1.196, 3.325, 1.997); relaxed (1.196, 3.325, 1.997); force (-0.014, 0.001, 0.007); work (0.000)
O11: at (0.644, 3.490, -0.340); relaxed (0.644, 3.490, -0.340); force (-0.002, 0.004, -0.004); work (0.000)
C12: at (-0.408, 0.362, -1.062); relaxed (-0.408, 0.362, -1.062); force (0.011, -0.767, 1.723); work (0.000)
H13: at (-0.624, -4.609, -0.459); relaxed (-0.624, -4.609, -0.459); force (0.000, 0.000, 0.003); work (0.000)
H14: at (-0.268, -4.089, -2.099); relaxed (-0.268, -4.089, -2.099); force (0.002, -0.007, 0.011); work (0.000)
H15: at (1.035, -4.764, -1.091); relaxed (1.035, -4.764, -1.091); force (0.022, -0.023, -0.014); work (0.000)
H16: at (0.160, -0.685, 0.852); relaxed (0.160, -0.685, 0.852); force (3.773, 0.095, 5.399); work (0.000)
H17: at (-2.652, -0.149, -0.482); relaxed (-2.652, -0.149, -0.482); force (0.032, -0.149, 0.108); work (0.000)
H18: at (-1.479, 2.251, -0.789); relaxed (-1.479, 2.251, -0.789); force (-0.001, 0.009, -0.004); work (0.000)
H19: at (1.834, 2.503, 2.315); relaxed (1.834, 2.503, 2.315); force (0.009, -0.008, 0.003); work (0.000)
H20: at (0.465, 3.499, 2.783); relaxed (0.465, 3.499, 2.783); force (0.004, -0.003, -0.007); work (0.000)
H21: at (1.793, 4.215, 1.831); relaxed (1.793, 4.215, 1.831); force (0.006, 0.003, 0.000); work (0.000)
H22: at (-0.262, 0.274, -2.124); relaxed (-0.262, 0.274, -2.124); force (0.124, -0.138, 0.062); work (0.000)

Sum of the work: 0.707 eV. Energy above the relaxed shape: 0.661 eV

# O=C(CCl)C(=O)c1ccncc1

O1: at (-0.886, 2.162, -1.062); relaxed (-0.852, 2.154, -1.024); force (-0.003, -1.152, 0.318); work (0.011)
C2: at (-1.346, 1.030, -1.092); relaxed (-1.329, 1.050, -1.125); force (-0.298, 1.739, -0.915); work (0.030)
C3: at (-2.766, 0.765, -1.420); relaxed (-2.782, 0.802, -1.449); force (-0.625, 2.682, -0.506); work (0.062)
Cl4: at (-3.485, -0.055, -0.079); relaxed (-3.484, -0.058, -0.056); force (-0.575, -0.539, 0.646); work (0.008)
C5: at (-0.523, -0.208, -1.069); relaxed (-0.457, -0.207, -1.016); force (3.483, 3.010, 5.095); work (0.251)
O6: at (-0.660, -1.051, -1.845); relaxed (-0.635, -1.070, -1.848); force (-0.780, -3.210, -3.103); work (0.025)
C7: at (0.631, -0.243, 0.057); relaxed (0.590, -0.297, 0.034); force (-2.737, 0.247, -2.238); work (0.075)
C8: at (0.699, 0.686, 1.088); relaxed (0.686, 0.613, 1.082); force (3.600, -2.931, 1.357); work (0.080)
C9: at (1.737, 0.448, 2.084); relaxed (1.668, 0.404, 2.045); force (-2.994, -2.277, -5.629); work (0.263)
N10: at (2.486, -0.641, 1.946); relaxed (2.528, -0.614, 2.020); force (1.422, 1.756, 3.462); work (0.182)
C11: at (2.393, -1.510, 1.007); relaxed (2.426, -1.478, 1.003); force (-1.370, -0.227, -2.253); work (-0.022)
C12: at (1.426, -1.341, -0.039); relaxed (1.479, -1.368, -0.004); force (2.872, -1.771, 1.192); work (0.121)
H13: at (-3.246, 1.770, -1.624); relaxed (-3.298, 1.746, -1.576); force (0.293, -1.284, 0.435); work (0.018)
H14: at (-2.788, 0.189, -2.311); relaxed (-2.882, 0.162, -2.319); force (-0.278, -0.786, -0.626); work (0.026)
H15: at (0.027, 1.433, 1.195); relaxed (0.025, 1.462, 1.156); force (-1.846, 2.337, 0.159); work (0.033)
H16: at (1.771, 1.101, 2.843); relaxed (1.768, 1.090, 2.875); force (0.873, 1.845, 2.903); work (0.035)
H17: at (3.099, -2.332, 1.082); relaxed (3.132, -2.297, 1.004); force (-0.256, -0.121, -0.382); work (0.009)
H18: at (1.483, -2.103, -0.826); relaxed (1.420, -2.093, -0.802); force (-0.780, 0.679, 0.084); work (0.029)

Sum of the work: 1.236 eV. Energy above the relaxed shape: 1.244 eV